**Reaction energies (computed, gas phase, 298.15 K, machine-learned potential, ±0.03 eV)**

| reaction | type | heat of reaction (eV) | Gibbs energy of reaction (eV) |
| --- | --- | --- | --- |
| N#Cc1cncc(C(N)=O)c1[N+](=O)[O-] + water (O) = N#Cc1cncc(C(N)=O)c1 + nitric acid (O[N+](=O)[O-]) | reverse of the nitration of the aromatic ring with nitric acid | 0.798 | 0.738 |
| NC(=O)c1cncc(C(N)=O)c1 = N#Cc1cncc(C(N)=O)c1 + water (O) | reverse of the addition of water to the C≡N bond | 0.835 | 0.343 |
| N#Cc1cnc([N+](=O)[O-])c(C(N)=O)c1 + water (O) = N#Cc1cncc(C(N)=O)c1 + nitric acid (O[N+](=O)[O-]) | reverse of the nitration of the aromatic ring with nitric acid | 1.003 | 0.941 |
| hydrogen cyanide (C#N) + Cc1cncc(C(N)=O)c1 = N#Cc1cncc(C(N)=O)c1 + methane (C) | reverse of the exchange of groups with methane | -0.258 | -0.211 |
| O=S(=O)(OC[SiH3])c1ccc(Cl)cc1 + hydrogen chloride (Cl) = O=S(=O)(OC[SiH3])c1ccccc1 + chlorine (ClCl) | reverse of the chlorination of the aromatic ring | 1.207 | 1.202 |
| O=S(=O)(OC([SiH3])Cl)c1ccccc1 + hydrogen chloride (Cl) = O=S(=O)(OC[SiH3])c1ccccc1 + chlorine (ClCl) | reverse of the chlorination of a saturated carbon | 1.232 | 1.186 |
| O=[N+]([O-])c1ccccc1S(=O)(=O)OC[SiH3] + water (O) = O=S(=O)(OC[SiH3])c1ccccc1 + nitric acid (O[N+](=O)[O-]) | reverse of the nitration of the aromatic ring with nitric acid | 0.908 | 0.828 |
| O=S(=O)(OC[SiH3])c1ccccc1Cl + hydrogen chloride (Cl) = O=S(=O)(OC[SiH3])c1ccccc1 + chlorine (ClCl) | reverse of the chlorination of the aromatic ring | 1.094 | 1.055 |
| C#CCNC(=O)C(C)CC + fluoromethane (CF) = C#CCNC(=O)C(CC)CF + methane (C) | reverse of the exchange of groups with methane | -0.255 | -0.197 |
| C=CCNC(=O)C(CC)CF = C#CCNC(=O)C(CC)CF + hydrogen ([H][H]) | reverse of the hydrogenation of the C#C bond to C=C | 1.803 | 1.402 |
| C#CCNC(=O)C(CF)CCCl + hydrogen chloride (Cl) = C#CCNC(=O)C(CC)CF + chlorine (ClCl) | reverse of the chlorination of a saturated carbon | 1.244 | 1.202 |
| C#CCNC(=O)C(CF)C(C)Cl + hydrogen chloride (Cl) = C#CCNC(=O)C(CC)CF + chlorine (ClCl) | reverse of the chlorination of a saturated carbon | 1.315 | 1.275 |
| CCC(C)c1ccc(Cl)c([N+](=O)[O-])c1 + water (O) = CCC(C)c1ccc(Cl)cc1 + nitric acid (O[N+](=O)[O-]) | reverse of the nitration of the aromatic ring with nitric acid | 1.034 | 0.969 |
| CCC(C)c1ccc(Cl)cc1[N+](=O)[O-] + water (O) = CCC(C)c1ccc(Cl)cc1 + nitric acid (O[N+](=O)[O-]) | reverse of the nitration of the aromatic ring with nitric acid | 1.140 | 1.070 |
| CC(CCCl)c1ccc(Cl)cc1 + hydrogen chloride (Cl) = CCC(C)c1ccc(Cl)cc1 + chlorine (ClCl) | reverse of the chlorination of a saturated carbon | 1.279 | 1.237 |
| CCC(C)c1ccc(Cl)cc1Cl + hydrogen chloride (Cl) = CCC(C)c1ccc(Cl)cc1 + chlorine (ClCl) | reverse of the chlorination of the aromatic ring | 1.235 | 1.203 |